# Computed tautomeric equilibria (isolated molecules, 298.15 K, ±0.2 to 0.7 kcal/mol)

tautomer A,tautomer B,ΔH (A to B) (kcal/mol),ΔG (A to B) (kcal/mol),B at equilibrium (%)
CC(=O)C1COC(F)C1,C=C(O)C1COC(F)C1,10.6,12.1,<1
CC(=O)C1COC(F)C1,CC(O)=C1COC(F)C1,9.7,10.2,<1
C#CCC(=O)N(C)CC=C,C#CC=C(O)N(C)CC=C,14.2,14.5,<1
O=CCNc1cccc(F)c1,OCC=Nc1cccc(F)c1,4.9,4.9,<1
O=CCNc1cccc(F)c1,OC=CNc1cccc(F)c1,5.8,6.1,<1
Cc1cccc(S(=O)(=O)NCC(=O)O)c1,Cc1cccc(S(=O)(=O)NC=C(O)O)c1,19.2,19.6,<1
CN=CO,CNC=O,-11.2,-12.1,>99
COCC=CC(=O)COC,COC=C(O)C=CCOC,4.8,5.2,<1
NC(CCO)C(=O)NCc1ccccc1,NC(CCO)C(O)=NCc1ccccc1,15.5,14.8,<1
NC(CCO)C(=O)NCc1ccccc1,N=C(CCO)C(O)NCc1ccccc1,24.0,22.9,<1
NC(CCO)C(=O)NCc1ccccc1,NC(CCO)=C(O)NCc1ccccc1,26.3,25.7,<1
NC(CCO)C(=O)NCc1ccccc1,NC(=CCO)C(O)NCc1ccccc1,26.2,25.8,<1